Computed conformers (gas phase, atoms numbered as in the SMILES, hydrogens last, ±0.004 eV)

CO[C@]1(CO)C[C@]2(C#N)NC[C@@H](C)[C@]23CCC[C@H]3C[C@@H]1O:

conformer	shape	ΔE (eV)
1	C1-O2-C3-C4 43°; O2-C3-C4-O5 50°; C3-C4-O5-H27 42°; C19-C20-O21-H47 -80°; hydrogen bond O5-H···O21 1.88 Å; hydrogen bond O21-H···O2 2.06 Å	0.000
2	C1-O2-C3-C4 42°; O2-C3-C4-O5 50°; C3-C4-O5-H27 42°; C19-C20-O21-H47 -80°; hydrogen bond O5-H···O21 1.88 Å; hydrogen bond O21-H···O2 2.06 Å	0.084
3	C1-O2-C3-C4 50°; O2-C3-C4-O5 -76°; C3-C4-O5-H27 -174°; C19-C20-O21-H47 -80°; hydrogen bond O21-H···O2 2.07 Å	0.182
4	C1-O2-C3-C4 -172°; O2-C3-C4-O5 59°; C3-C4-O5-H27 -64°; C19-C20-O21-H47 167°; hydrogen bond O21-H···O5 2.03 Å	0.183
5	C1-O2-C3-C4 -75°; O2-C3-C4-O5 -57°; C3-C4-O5-H27 49°; C19-C20-O21-H47 69°; hydrogen bond O5-H···O2 2.29 Å	0.211

CO[C@]1(CO)C[C@]2(C#N)NC[C@@H](C)[C@]23CCC[C@@H]3C[C@H]1O:

conformer	shape	ΔE (eV)
1	C1-O2-C3-C4 57°; O2-C3-C4-O5 -88°; C3-C4-O5-H27 -102°; C19-C20-O21-H47 175°; hydrogen bond O21-H···O2 2.16 Å	0.000
2	C1-O2-C3-C4 46°; O2-C3-C4-O5 49°; C3-C4-O5-H27 51°; C19-C20-O21-H47 178°; hydrogen bond O5-H···O21 1.99 Å; hydrogen bond O21-H···O2 2.16 Å	0.068
3	C1-O2-C3-C4 55°; O2-C3-C4-O5 -87°; C3-C4-O5-H27 -99°; C19-C20-O21-H47 175°; hydrogen bond O21-H···O2 2.16 Å	0.076
4	C1-O2-C3-C4 -163°; O2-C3-C4-O5 56°; C3-C4-O5-H27 -56°; C19-C20-O21-H47 84°; hydrogen bond O21-H···O5 1.91 Å	0.085
5	C1-O2-C3-C4 50°; O2-C3-C4-O5 41°; C3-C4-O5-H27 45°; C19-C20-O21-H47 -52°; hydrogen bond O5-H···O21 1.90 Å	0.194

CO[C@]1(CO)CC[C@@H](CCCc2cccnn2)[C@H](F)O1:

conformer	shape	ΔE (eV)
1	C1-O2-C3-C4 -59°; O2-C3-C4-O5 -57°; C3-C4-O5-H26 41°; C7-C8-C9-C10 -66°; C8-C9-C10-C11 -68°	0.000
2	C1-O2-C3-C4 -66°; O2-C3-C4-O5 -51°; C3-C4-O5-H26 39°; C7-C8-C9-C10 -170°; C8-C9-C10-C11 66°; hydrogen bond O5-H···O2 2.23 Å	0.100
3	C1-O2-C3-C4 -64°; O2-C3-C4-O5 179°; C3-C4-O5-H26 -57°; C7-C8-C9-C10 -61°; C8-C9-C10-C11 -178°	0.152
4	C1-O2-C3-C4 -170°; O2-C3-C4-O5 72°; C3-C4-O5-H26 9°; C7-C8-C9-C10 -63°; C8-C9-C10-C11 -72°; O2 on C3 equatorial; C4 on C3 axial; C9 on C8 equatorial; F19 on C18 equatorial; hydrogen bond O5-H···O20 2.16 Å	0.154
5	C1-O2-C3-C4 -174°; O2-C3-C4-O5 165°; C3-C4-O5-H26 -60°; C7-C8-C9-C10 -58°; C8-C9-C10-C11 -60°	0.164

COC1(CO)CCCCCC1:

conformer	shape	ΔE (eV)
1	C1-O2-C3-C4 -169°; O2-C3-C4-O5 -53°; C3-C4-O5-H17 49°; hydrogen bond O5-H···O2 2.16 Å	0.000
2	C1-O2-C3-C4 68°; O2-C3-C4-O5 46°; C3-C4-O5-H17 -31°; hydrogen bond O5-H···O2 2.14 Å	0.004
3	C1-O2-C3-C4 169°; O2-C3-C4-O5 -62°; C3-C4-O5-H17 53°	0.027
4	C1-O2-C3-C4 -68°; O2-C3-C4-O5 -44°; C3-C4-O5-H17 30°; hydrogen bond O5-H···O2 2.08 Å	0.110

CO[C@]1(CO)CS[C@H](C#N)[C@H]2[C@@H]1NCNC2(C)C:

conformer	shape	ΔE (eV)
1	C1-O2-C3-C4 48°; O2-C3-C4-O5 47°; C3-C4-O5-H24 45°; O2 on C3 axial; C4 on C3 equatorial; C9 on C8 equatorial; C16 on C11 axial; N13 on C12 equatorial; C8 on C11 equatorial; C3 on C12 axial; C17 on C16 equatorial; C18 on C16 axial; hydrogen bond O5-H···N13 1.91 Å	0.000
2	C1-O2-C3-C4 74°; O2-C3-C4-O5 50°; C3-C4-O5-H24 -38°; hydrogen bond O5-H···O2 2.17 Å	0.032
3	C1-O2-C3-C4 157°; O2-C3-C4-O5 -58°; C3-C4-O5-H24 53°	0.091
4	C1-O2-C3-C4 70°; O2-C3-C4-O5 157°; C3-C4-O5-H24 -78°; O2 on C3 axial; C4 on C3 equatorial; C9 on C8 equatorial; C16 on C11 axial; N13 on C12 equatorial; C8 on C11 equatorial; C3 on C12 axial; C17 on C16 equatorial; C18 on C16 axial	0.138
5	C1-O2-C3-C4 -55°; O2-C3-C4-O5 81°; C3-C4-O5-H24 93°	0.169

CO[C@]1(CO)CS[C@H](C#N)[C@@H]2[C@H]1NCNC2(C)C:

conformer	shape	ΔE (eV)
1	C1-O2-C3-C4 -45°; O2-C3-C4-O5 79°; C3-C4-O5-H24 66°; hydrogen bond O5-H···N13 2.01 Å	0.000
2	C1-O2-C3-C4 60°; O2-C3-C4-O5 -176°; C3-C4-O5-H24 -66°; hydrogen bond O5-H···N13 2.03 Å	0.109
3	C1-O2-C3-C4 -171°; O2-C3-C4-O5 72°; C3-C4-O5-H24 68°; hydrogen bond O5-H···N13 2.02 Å	0.135
4	C1-O2-C3-C4 75°; O2-C3-C4-O5 50°; C3-C4-O5-H24 -43°; O2 on C3 axial; C4 on C3 equatorial; C9 on C8 equatorial; C16 on C11 equatorial; N13 on C12 axial; C8 on C11 axial; C3 on C12 equatorial; C17 on C16 axial; C18 on C16 equatorial; hydrogen bond O5-H···O2 2.21 Å	0.139
5	C1-O2-C3-C4 52°; O2-C3-C4-O5 177°; C3-C4-O5-H24 -45°; hydrogen bond O5-H···N13 1.93 Å	0.169